## Conformers (calculated, isolated molecules, atoms numbered as in the SMILES, hydrogens last, ±0.1 kcal/mol)

### CN(/C=C/c1ccc(N)cc1)C[N+](=O)[O-]

| conformer | shape | relative energy (kcal/mol) |
| --- | --- | --- |
| 1 | C1-N2-C3-C4 -7°; C3-C4-C5-C6 -15°; C7-C8-N9-H23 157°; C1-N2-C12-N13 -73°; N2-C12-N13-O14 -1° | 0.00 |
| 2 | C1-N2-C3-C4 -152°; C3-C4-C5-C6 21°; C7-C8-N9-H23 -28°; C1-N2-C12-N13 81°; N2-C12-N13-O14 155° | 0.15 |
| 3 | C1-N2-C3-C4 -4°; C3-C4-C5-C6 -160°; C7-C8-N9-H23 155°; C1-N2-C12-N13 -75°; N2-C12-N13-O14 -107° | 0.70 |
| 4 | C1-N2-C3-C4 3°; C3-C4-C5-C6 -24°; C7-C8-N9-H23 157°; C1-N2-C12-N13 73°; N2-C12-N13-O14 99° | 0.74 |
| 5 | C1-N2-C3-C4 -6°; C3-C4-C5-C6 164°; C7-C8-N9-H23 156°; C1-N2-C12-N13 -72°; N2-C12-N13-O14 85° | 0.81 |

### CN(/C=C\c1ccc(N)cc1)C[N+](=O)[O-]

| conformer | shape | relative energy (kcal/mol) |
| --- | --- | --- |
| 1 | C1-N2-C3-C4 162°; C3-C4-C5-C6 -29°; C7-C8-N9-H23 157°; C1-N2-C12-N13 70°; N2-C12-N13-O14 -176° | 0.00 |
| 2 | C1-N2-C3-C4 163°; C3-C4-C5-C6 153°; C7-C8-N9-H23 27°; C1-N2-C12-N13 69°; N2-C12-N13-O14 -174° | 0.01 |
| 3 | C1-N2-C3-C4 18°; C3-C4-C5-C6 78°; C7-C8-N9-H23 157°; C1-N2-C12-N13 75°; N2-C12-N13-O14 -74° | 3.35 |

### O=S(=O)(N[C@@H]1COCc2[nH]ncc21)[C@@]12CCCCC[C@H]1CSCC2

| conformer | shape | relative energy (kcal/mol) |
| --- | --- | --- |
| 1 | O1-S2-N4-C5 134°; S2-N4-C5-C6 -79°; O1-S2-C14-C15 171°; S2 on C14 axial; C15 on C14 equatorial; C19 on C20 equatorial | 0.00 |
| 2 | O1-S2-N4-C5 -3°; S2-N4-C5-C6 -159°; O1-S2-C14-C15 173°; S2 on C14 axial; C15 on C14 equatorial; C19 on C20 equatorial | 0.14 |
| 3 | O1-S2-N4-C5 122°; S2-N4-C5-C6 -74°; O1-S2-C14-C15 56°; S2 on C14 axial; C15 on C14 equatorial; C19 on C20 equatorial | 0.57 |
| 4 | O1-S2-N4-C5 -140°; S2-N4-C5-C6 -154°; O1-S2-C14-C15 -54°; S2 on C14 axial; C15 on C14 equatorial; C19 on C20 equatorial | 1.13 |
| 5 | O1-S2-N4-C5 4°; S2-N4-C5-C6 -162°; O1-S2-C14-C15 59°; S2 on C14 axial; C15 on C14 equatorial; C19 on C20 equatorial | 1.20 |

### O=S(=O)(N[C@@H]1COCc2[nH]ncc21)[C@]12CCCCC[C@@H]1CSCC2

| conformer | shape | relative energy (kcal/mol) |
| --- | --- | --- |
| 1 | O1-S2-N4-C5 137°; S2-N4-C5-C6 -82°; O1-S2-C14-C15 55°; S2 on C14 axial; C15 on C14 equatorial; C19 on C20 equatorial | 0.00 |
| 2 | O1-S2-N4-C5 139°; S2-N4-C5-C6 -80°; O1-S2-C14-C15 54°; S2 on C14 axial; C15 on C14 equatorial; C19 on C20 equatorial | 0.25 |
| 3 | O1-S2-N4-C5 -2°; S2-N4-C5-C6 -159°; O1-S2-C14-C15 56°; S2 on C14 axial; C15 on C14 equatorial; C19 on C20 equatorial | 0.50 |
| 4 | O1-S2-N4-C5 10°; S2-N4-C5-C6 -80°; O1-S2-C14-C15 -174°; S2 on C14 axial; C15 on C14 equatorial; C19 on C20 equatorial | 0.87 |
| 5 | O1-S2-N4-C5 -136°; S2-N4-C5-C6 -157°; O1-S2-C14-C15 -172°; S2 on C14 axial; C15 on C14 equatorial; C19 on C20 equatorial | 1.21 |

### NN[C@@H]1CCc2ncsc21

| conformer | shape | relative energy (kcal/mol) |
| --- | --- | --- |
| 1 | H11-N1-N2-C3 32°; N1-N2-C3-C4 65° | 0.00 |
| 2 | H11-N1-N2-C3 32°; N1-N2-C3-C4 -177° | 0.52 |
| 3 | H11-N1-N2-C3 86°; N1-N2-C3-C4 -178° | 0.88 |
| 4 | H11-N1-N2-C3 87°; N1-N2-C3-C4 -64° | 0.94 |
| 5 | H11-N1-N2-C3 -33°; N1-N2-C3-C4 57° | 0.99 |

### O=CC#CN(c1nc(C(F)(F)F)n[nH]1)c1nnno1

| conformer | shape | relative energy (kcal/mol) |
| --- | --- | --- |
| 1 | C4-N5-C6-N7 0°; N7-C8-C9-F10 59°; C4-N5-C15-N16 -180°; hydrogen bond N14-H···N16 2.10 Å | 0.00 |
| 2 | C4-N5-C6-N7 -1°; N7-C8-C9-F10 -59°; C4-N5-C15-N16 0° | 4.61 |
| 3 | C4-N5-C6-N7 180°; N7-C8-C9-F10 119°; C4-N5-C15-N16 0° | 5.22 |